**Geometry (computed, gas phase, Å, at the energy minimum)**

C[C@@H]1CN(/C=N/O)[C@@]1(N[C@@H]1COCS1)S(=O)(=O)Nc1nnon1, C9H15N7O5S2:

38
C[C@@H]1CN(/C=N/O)[C@@]1(N[C@@H]1COCS1)S(=O)(=O)Nc1nnon1
C 2.88 1.65 0.77
C 2.02 0.80 1.67
C 2.49 -0.66 1.83
N 1.40 -1.07 0.92
C 0.87 -2.33 0.86
N -0.36 -2.56 0.58
O -0.57 -3.95 0.49
C 0.74 0.23 0.95
N 0.34 0.77 -0.30
C 0.38 0.01 -1.52
C 0.58 0.94 -2.72
O -0.69 1.49 -3.02
C -1.57 0.43 -3.23
S -1.17 -0.87 -1.99
S -0.62 0.34 2.17
O -0.90 1.73 2.36
O -0.28 -0.52 3.26
N -1.96 -0.32 1.46
C -2.80 0.34 0.61
N -3.91 -0.32 0.11
N -4.51 0.48 -0.64
O -3.82 1.68 -0.65
N -2.72 1.56 0.16
H 3.10 1.13 -0.17
H 2.38 2.59 0.53
H 3.82 1.88 1.27
H 1.80 1.30 2.60
H 3.48 -0.89 1.44
H 2.36 -1.05 2.84
H 1.58 -3.14 1.03
H -1.47 -4.01 0.16
H -0.41 1.45 -0.25
H 1.17 -0.72 -1.44
H 1.25 1.75 -2.48
H 0.95 0.36 -3.57
H -1.44 0.00 -4.23
H -2.59 0.79 -3.10
H -1.80 -1.30 1.23

Rotational constants (GHz): 0.307, 0.225, 0.205

C[C@@H]1CN(/C=N\O)[C@@]1(N[C@@H]1COCS1)S(=O)(=O)Nc1nnon1, C9H15N7O5S2:

38
C[C@@H]1CN(/C=N\O)[C@@]1(N[C@@H]1COCS1)S(=O)(=O)Nc1nnon1
C 2.42 1.30 -0.54
C 2.08 0.05 0.24
C 2.38 -1.30 -0.45
N 0.93 -1.51 -0.61
C 0.24 -2.70 -0.70
N 0.62 -3.76 -1.29
O 1.89 -3.58 -1.88
C 0.58 -0.38 0.26
N -0.45 0.53 -0.12
C -0.67 0.75 -1.54
C -1.54 1.99 -1.74
O -2.88 1.59 -1.53
C -3.13 0.52 -2.40
S -1.64 -0.56 -2.38
S 0.16 -0.97 1.94
O -1.20 -1.40 1.94
O 1.22 -1.81 2.39
N 0.28 0.40 2.88
C -0.81 1.15 3.27
N -1.90 1.39 2.47
N -2.67 2.15 3.12
O -2.08 2.42 4.34
N -0.90 1.75 4.42
H 3.48 1.53 -0.43
H 1.85 2.15 -0.17
H 2.22 1.18 -1.60
H 2.50 0.11 1.24
H 2.91 -1.24 -1.40
H 2.85 -2.04 0.20
H -0.74 -2.73 -0.26
H 2.05 -4.44 -2.28
H -1.33 0.33 0.33
H 0.28 0.84 -2.05
H -1.41 2.37 -2.76
H -1.31 2.76 -1.01
H -3.29 0.88 -3.42
H -4.00 -0.03 -2.04
H 1.02 0.33 3.57

Rotational constants (GHz): 0.298, 0.202, 0.149

C[C@@H]1CN(/C=N\O)CC[C@H]1CO, C8H16N2O2:

28
C[C@@H]1CN(/C=N\O)CC[C@H]1CO
C -1.38 1.91 -0.53
C -0.40 0.77 -0.29
C -0.60 -0.30 -1.37
N 0.31 -1.42 -1.22
C 1.60 -1.42 -1.68
N 2.26 -0.69 -2.50
O 1.52 0.41 -3.01
C 0.12 -2.08 0.07
C 0.35 -1.11 1.22
C -0.54 0.12 1.09
C -0.25 1.11 2.21
O -0.44 0.44 3.45
H -2.41 1.57 -0.37
H -1.20 2.75 0.13
H -1.30 2.27 -1.55
H 0.62 1.15 -0.40
H -0.49 0.13 -2.36
H -1.62 -0.70 -1.28
H 2.20 -2.24 -1.30
H 2.17 0.83 -3.58
H -0.90 -2.46 0.10
H 0.79 -2.94 0.14
H 1.40 -0.79 1.21
H 0.17 -1.60 2.18
H -1.59 -0.20 1.21
H 0.79 1.45 2.12
H -0.91 1.97 2.14
H -0.28 1.06 4.16

Rotational constants (GHz): 1.486, 0.601, 0.505

C[C@@H]1CN(CCC[C@@H]2CCCCSCC2)[C@H]2CCS[C@H]12, C17H31NS2:

51
C[C@@H]1CN(CCC[C@@H]2CCCCSCC2)[C@H]2CCS[C@H]12
C -0.78 -0.14 5.19
C -0.26 0.64 3.99
C -0.54 -0.09 2.65
N 0.77 -0.33 2.01
C 0.78 -1.50 1.14
C -0.10 -1.31 -0.10
C 0.30 -0.09 -0.91
C -0.56 0.16 -2.16
C -0.48 -1.05 -3.10
C -1.03 -0.84 -4.51
C -2.47 -0.30 -4.53
C -2.67 0.89 -5.45
S -1.45 2.22 -5.25
C -1.23 2.34 -3.46
C -0.13 1.49 -2.80
C 1.67 -0.43 3.13
C 3.17 -0.32 2.97
C 3.68 -0.10 4.41
S 2.35 0.76 5.37
C 1.26 0.78 3.93
H -0.29 -1.11 5.28
H -0.60 0.41 6.12
H -1.85 -0.31 5.10
H -0.73 1.63 3.99
H -1.19 0.48 1.98
H -1.05 -1.05 2.86
H 1.81 -1.66 0.82
H 0.45 -2.40 1.69
H -0.02 -2.22 -0.69
H -1.15 -1.23 0.20
H 1.35 -0.19 -1.22
H 0.26 0.78 -0.26
H -1.59 0.28 -1.81
H -1.00 -1.89 -2.63
H 0.57 -1.35 -3.18
H -0.39 -0.13 -5.03
H -0.97 -1.78 -5.06
H -2.77 -0.01 -3.52
H -3.16 -1.09 -4.83
H -3.67 1.30 -5.32
H -2.56 0.59 -6.50
H -2.20 2.19 -2.97
H -0.98 3.40 -3.32
H 0.68 1.33 -3.51
H 0.28 2.11 -2.00
H 1.46 -1.34 3.74
H 3.64 -1.20 2.53
H 3.39 0.55 2.35
H 3.87 -1.06 4.90
H 4.59 0.49 4.44
H 1.50 1.66 3.33

Rotational constants (GHz): 0.700, 0.088, 0.087

C[C@@H]1CN(CCC[C@H]2CCCCSCC2)[C@@H]2CCS[C@@H]12, C17H31NS2:

51
C[C@@H]1CN(CCC[C@H]2CCCCSCC2)[C@@H]2CCS[C@@H]12
C 1.22 -0.43 3.94
C 1.53 -1.28 2.72
C 2.13 -0.46 1.53
N 1.40 -0.89 0.31
C 2.23 -0.90 -0.89
C 2.53 0.51 -1.40
C 1.41 1.11 -2.25
C 0.02 1.19 -1.60
C 0.05 2.11 -0.37
C -1.15 2.05 0.58
C -2.46 2.65 0.04
C -3.53 1.63 -0.38
S -2.98 0.14 -1.22
C -2.25 0.74 -2.76
C -1.02 1.64 -2.64
C 0.85 -2.19 0.66
C -0.31 -2.79 -0.10
C -0.80 -3.93 0.81
S -0.40 -3.48 2.57
C 0.33 -1.91 2.05
H 0.50 0.35 3.68
H 0.79 -1.04 4.73
H 2.11 0.05 4.32
H 2.23 -2.07 2.99
H 2.00 0.61 1.69
H 3.20 -0.66 1.44
H 1.70 -1.45 -1.66
H 3.18 -1.43 -0.69
H 2.78 1.16 -0.56
H 3.43 0.46 -2.02
H 1.71 2.12 -2.57
H 1.32 0.51 -3.16
H -0.25 0.20 -1.25
H 0.19 3.14 -0.71
H 0.94 1.86 0.22
H -0.86 2.60 1.48
H -1.30 1.02 0.89
H -2.24 3.32 -0.78
H -2.92 3.27 0.82
H -4.01 1.23 0.51
H -4.30 2.12 -0.97
H -1.98 -0.18 -3.28
H -3.03 1.23 -3.35
H -0.55 1.66 -3.63
H -1.33 2.67 -2.45
H 1.65 -2.95 0.74
H -0.04 -3.18 -1.08
H -1.09 -2.03 -0.22
H -0.28 -4.86 0.59
H -1.87 -4.10 0.72
H -0.47 -1.17 1.96

Rotational constants (GHz): 0.369, 0.206, 0.182

C[C@@H]1CN[C@@H](B(O)O)C[C@@H]1O, C6H14BNO3:

25
C[C@@H]1CN[C@@H](B(O)O)C[C@@H]1O
C 1.70 2.09 -1.39
C 0.57 1.35 -0.70
C 0.93 1.01 0.75
N -0.12 0.28 1.46
C -0.49 -0.95 0.73
B -1.51 -1.78 1.62
O -1.59 -1.54 2.95
O -2.27 -2.75 1.05
C -0.92 -0.68 -0.70
C 0.16 0.09 -1.46
O 1.33 -0.71 -1.62
H 1.93 3.02 -0.86
H 2.60 1.47 -1.42
H 1.43 2.34 -2.42
H -0.32 2.00 -0.67
H 1.83 0.39 0.75
H 1.16 1.92 1.30
H -0.93 0.88 1.51
H 0.42 -1.56 0.68
H -0.96 -0.83 3.17
H -2.81 -3.21 1.71
H -1.14 -1.62 -1.22
H -1.85 -0.09 -0.71
H -0.22 0.39 -2.45
H 1.08 -1.51 -2.07

Rotational constants (GHz): 2.225, 0.656, 0.553